Calculated reaction enthalpies from bond strengths (isolated molecules, 298.15 K, bond dissociation enthalpies in kJ/mol, machine-learned potential, ±1.8 kJ/mol):

CC#CC(C)F + hydrogen ([H][H]) -> CC#CCC + hydrogen fluoride (F): ΔH -83.1 kJ/mol
  broken: C-F in CC#CC(C)F 421.5, H-H in hydrogen ([H][H]) 435.4
  formed: C-H in CC#CCC 369.7, F-H in hydrogen fluoride (F) 570.3

CN=NCS + hydrogen bromide (Br) -> CN=NCBr + hydrogen sulfide (S): ΔH 7.9 kJ/mol
  broken: C-S in CN=NCS 260.2, Br-H in hydrogen bromide (Br) 364.7
  formed: C-Br in CN=NCBr 236.5, S-H in hydrogen sulfide (S) 380.5